Computed geometry and vibrations of C=COCc1cccs1, C7H8OS (gas phase, Å, at the energy minimum):

Frequencies (harmonic, cm-1): 37, 79, 140, 216, 244, 333, 368, 481, 563, 584, 611, 706, 708, 756, 777, 838, 847, 869, 908, 920, 989, 1008, 1054, 1064, 1097, 1165, 1236, 1261, 1317, 1356, 1382, 1412, 1449, 1479, 1508, 1582, 1683, 3031, 3102, 3179, 3209, 3216, 3229, 3258, 3273
Zero-point energy: 350 kJ/mol
Entropy at 298.15 K (vibrations below 60 cm^-1 counted as 60): 384.9 J/(mol K)
Rotational constants (GHz): 2.768, 0.942, 0.889

17
C=COCc1cccs1 C7H8OS
C 1.83 1.56 -0.19
C 1.05 1.95 0.82
O -0.30 1.82 0.93
C -0.98 1.25 -0.17
C -0.78 -0.24 -0.26
C -0.67 -1.13 0.77
C -0.52 -2.47 0.33
C -0.52 -2.57 -1.03
S -0.69 -1.04 -1.77
H 1.47 1.04 -1.06
H 2.88 1.77 -0.11
H 1.44 2.44 1.69
H -2.03 1.48 -0.00
H -0.66 1.73 -1.10
H -0.69 -0.82 1.81
H -0.41 -3.32 0.99
H -0.42 -3.46 -1.64